**Conformers of N#C/C(=C/C1CCC1)C1CC1 (computed, gas phase, atoms numbered as in the SMILES, hydrogens last, from a machine-learned potential, ±0.4 kJ/mol)**

conformer: shape | energy above the lowest (kJ/mol)
- 1: C3-C4-C5-C6 150°; C2-C3-C9-C10 -31° | 0.00
- 2: C3-C4-C5-C6 121°; C2-C3-C9-C10 57° | 2.26
- 3: C3-C4-C5-C6 172°; C2-C3-C9-C10 -34° | 2.27
- 4: C3-C4-C5-C6 178°; C2-C3-C9-C10 -35° | 2.28
- 5: C3-C4-C5-C6 -170°; C2-C3-C9-C10 47° | 7.23